**Bond strengths, calculated (gas phase, 298.15 K, from a machine-learned potential, ±0.5 kcal/mol)**

CCC1C=C1:

{"bond": "C-C", "radicals_formed": "methyl radical, [CH3] + [CH2]C1C=C1", "bond_dissociation_enthalpy_kcal_per_mol": 84.9}
{"bond": "C-C", "radicals_formed": "ethyl radical, [CH2]C + [CH]1C=C1", "bond_dissociation_enthalpy_kcal_per_mol": 89.3}
{"bond": "C-H", "radicals_formed": "[CH2]CC1C=C1 + hydrogen atom, [H]", "bond_dissociation_enthalpy_kcal_per_mol": 101.4}
{"bond": "C-H", "radicals_formed": "C[CH]C1C=C1 + hydrogen atom, [H]", "bond_dissociation_enthalpy_kcal_per_mol": 94.9}
{"bond": "C-H", "radicals_formed": "CC[C]1C=C1 + hydrogen atom, [H]", "bond_dissociation_enthalpy_kcal_per_mol": 99.1}
{"bond": "C-H", "radicals_formed": "CCC1[C]=C1 + hydrogen atom, [H]", "bond_dissociation_enthalpy_kcal_per_mol": 107.5}

CC(C)C(Br)CC(C)(C)C:

{"bond": "C-C", "radicals_formed": "methyl radical, [CH3] + C[CH]C(Br)CC(C)(C)C", "bond_dissociation_enthalpy_kcal_per_mol": 83.7}
{"bond": "C-C", "radicals_formed": "isopropyl radical, C[CH]C + CC(C)(C)C[CH]Br", "bond_dissociation_enthalpy_kcal_per_mol": 85.1}
{"bond": "C-Br", "radicals_formed": "CC(C)[CH]CC(C)(C)C + bromine atom, [Br]", "bond_dissociation_enthalpy_kcal_per_mol": 69.4}
{"bond": "C-C", "radicals_formed": "CC(C)[CH]Br + [CH2]C(C)(C)C", "bond_dissociation_enthalpy_kcal_per_mol": 87.1}
{"bond": "C-C", "radicals_formed": "[CH2]C(Br)C(C)C + tert-butyl radical, C[C](C)C", "bond_dissociation_enthalpy_kcal_per_mol": 82.7}
{"bond": "C-C", "radicals_formed": "C[C](C)CC(Br)C(C)C + methyl radical, [CH3]", "bond_dissociation_enthalpy_kcal_per_mol": 84.7}
{"bond": "C-H", "radicals_formed": "[CH2]C(C)C(Br)CC(C)(C)C + hydrogen atom, [H]", "bond_dissociation_enthalpy_kcal_per_mol": 102.1}
{"bond": "C-H", "radicals_formed": "C[C](C)C(Br)CC(C)(C)C + hydrogen atom, [H]", "bond_dissociation_enthalpy_kcal_per_mol": 91.4}
{"bond": "C-H", "radicals_formed": "CC(C)[C](Br)CC(C)(C)C + hydrogen atom, [H]", "bond_dissociation_enthalpy_kcal_per_mol": 94.8}
{"bond": "C-H", "radicals_formed": "CC(C)C(Br)[CH]C(C)(C)C + hydrogen atom, [H]", "bond_dissociation_enthalpy_kcal_per_mol": 95.1}
{"bond": "C-H", "radicals_formed": "[CH2]C(C)(C)CC(Br)C(C)C + hydrogen atom, [H]", "bond_dissociation_enthalpy_kcal_per_mol": 101.6}

Sc1ccc(-c2ccccc2)nc1:

{"bond": "C-S", "radicals_formed": "sulfanyl radical, [SH] + [c]1ccc(-c2ccccc2)nc1", "bond_dissociation_enthalpy_kcal_per_mol": 88.4}
{"bond": "C-C", "radicals_formed": "Sc1cc[c]nc1 + phenyl radical, [c]1ccccc1", "bond_dissociation_enthalpy_kcal_per_mol": 115.0}
{"bond": "S-H", "radicals_formed": "[S]c1ccc(-c2ccccc2)nc1 + hydrogen atom, [H]", "bond_dissociation_enthalpy_kcal_per_mol": 79.4}
{"bond": "C-H", "radicals_formed": "Sc1[c]cc(-c2ccccc2)nc1 + hydrogen atom, [H]", "bond_dissociation_enthalpy_kcal_per_mol": 112.6}
{"bond": "C-H", "radicals_formed": "Sc1c[c]c(-c2ccccc2)nc1 + hydrogen atom, [H]", "bond_dissociation_enthalpy_kcal_per_mol": 111.6}
{"bond": "C-H", "radicals_formed": "Sc1ccc(-c2[c]cccc2)nc1 + hydrogen atom, [H]", "bond_dissociation_enthalpy_kcal_per_mol": 111.3}
{"bond": "C-H", "radicals_formed": "Sc1ccc(-c2c[c]ccc2)nc1 + hydrogen atom, [H]", "bond_dissociation_enthalpy_kcal_per_mol": 112.7}
{"bond": "C-H", "radicals_formed": "Sc1ccc(-c2cc[c]cc2)nc1 + hydrogen atom, [H]", "bond_dissociation_enthalpy_kcal_per_mol": 112.9}
{"bond": "C-H", "radicals_formed": "Sc1[c]nc(-c2ccccc2)cc1 + hydrogen atom, [H]", "bond_dissociation_enthalpy_kcal_per_mol": 106.6}

CC(C)(C)C(CO)C1(F)CCCc2c[nH]cc21:

{"bond": "C-C", "radicals_formed": "methyl radical, [CH3] + C[C](C)C(CO)C1(F)CCCc2c[nH]cc21", "bond_dissociation_enthalpy_kcal_per_mol": 81.5}
{"bond": "C-C", "radicals_formed": "tert-butyl radical, C[C](C)C + OC[CH]C1(F)CCCc2c[nH]cc21", "bond_dissociation_enthalpy_kcal_per_mol": 78.7}
{"bond": "C-C", "radicals_formed": "CC(C)(C)[CH]C1(F)CCCc2c[nH]cc21 + [CH2]O", "bond_dissociation_enthalpy_kcal_per_mol": 81.3}
{"bond": "C-O", "radicals_formed": "[CH2]C(C(C)(C)C)C1(F)CCCc2c[nH]cc21 + hydroxyl radical, [OH]", "bond_dissociation_enthalpy_kcal_per_mol": 94.9}
{"bond": "C-C", "radicals_formed": "CC(C)(C)[CH]CO + F[C]1CCCc2c[nH]cc21", "bond_dissociation_enthalpy_kcal_per_mol": 75.3}
{"bond": "C-F", "radicals_formed": "CC(C)(C)C(CO)[C]1CCCc2c[nH]cc21 + fluorine atom, [F]", "bond_dissociation_enthalpy_kcal_per_mol": 99.2}
{"bond": "C-H", "radicals_formed": "[CH2]C(C)(C)C(CO)C1(F)CCCc2c[nH]cc21 + hydrogen atom, [H]", "bond_dissociation_enthalpy_kcal_per_mol": 100.3}
{"bond": "C-H", "radicals_formed": "CC(C)(C)[C](CO)C1(F)CCCc2c[nH]cc21 + hydrogen atom, [H]", "bond_dissociation_enthalpy_kcal_per_mol": 94.6}
{"bond": "C-H", "radicals_formed": "CC(C)(C)C([CH]O)C1(F)CCCc2c[nH]cc21 + hydrogen atom, [H]", "bond_dissociation_enthalpy_kcal_per_mol": 95.3}
{"bond": "O-H", "radicals_formed": "CC(C)(C)C(C[O])C1(F)CCCc2c[nH]cc21 + hydrogen atom, [H]", "bond_dissociation_enthalpy_kcal_per_mol": 106.1}
{"bond": "C-H", "radicals_formed": "CC(C)(C)C(CO)C1(F)[CH]CCc2c[nH]cc21 + hydrogen atom, [H]", "bond_dissociation_enthalpy_kcal_per_mol": 98.0}
{"bond": "C-H", "radicals_formed": "CC(C)(C)C(CO)C1(F)C[CH]Cc2c[nH]cc21 + hydrogen atom, [H]", "bond_dissociation_enthalpy_kcal_per_mol": 99.7}
{"bond": "C-H", "radicals_formed": "CC(C)(C)C(CO)C1(F)CC[CH]c2c[nH]cc21 + hydrogen atom, [H]", "bond_dissociation_enthalpy_kcal_per_mol": 88.1}
{"bond": "C-H", "radicals_formed": "CC(C)(C)C(CO)C1(F)CCCc2[c][nH]cc21 + hydrogen atom, [H]", "bond_dissociation_enthalpy_kcal_per_mol": 119.7}
{"bond": "N-H", "radicals_formed": "CC(C)(C)C(CO)C1(F)CCCC2=C[N]C=C21 + hydrogen atom, [H]", "bond_dissociation_enthalpy_kcal_per_mol": 93.5}
{"bond": "C-H", "radicals_formed": "CC(C)(C)C(CO)C1(F)CCCc2c[nH][c]c21 + hydrogen atom, [H]", "bond_dissociation_enthalpy_kcal_per_mol": 119.3}

CC(=O)CC(O)[Si](C)(C)C:

{"bond": "C-C", "radicals_formed": "methyl radical, [CH3] + C[Si](C)(C)C(O)C[C]=O", "bond_dissociation_enthalpy_kcal_per_mol": 85.1}
{"bond": "C-C", "radicals_formed": "acetyl radical, C[C]=O + [CH2]C(O)[Si](C)(C)C", "bond_dissociation_enthalpy_kcal_per_mol": 83.5}
{"bond": "C-C", "radicals_formed": "[CH2]C(C)=O + C[Si](C)(C)[CH]O", "bond_dissociation_enthalpy_kcal_per_mol": 77.9}
{"bond": "C-O", "radicals_formed": "CC(=O)C[CH][Si](C)(C)C + hydroxyl radical, [OH]", "bond_dissociation_enthalpy_kcal_per_mol": 91.1}
{"bond": "C-Si", "radicals_formed": "CC(=O)C[CH]O + C[Si](C)C", "bond_dissociation_enthalpy_kcal_per_mol": 81.9}
{"bond": "C-Si", "radicals_formed": "CC(=O)CC(O)[Si](C)C + methyl radical, [CH3]", "bond_dissociation_enthalpy_kcal_per_mol": 93.4}
{"bond": "C-H", "radicals_formed": "[CH2]C(=O)CC(O)[Si](C)(C)C + hydrogen atom, [H]", "bond_dissociation_enthalpy_kcal_per_mol": 96.4}
{"bond": "C-H", "radicals_formed": "CC(=O)[CH]C(O)[Si](C)(C)C + hydrogen atom, [H]", "bond_dissociation_enthalpy_kcal_per_mol": 88.7}
{"bond": "C-H", "radicals_formed": "CC(=O)C[C](O)[Si](C)(C)C + hydrogen atom, [H]", "bond_dissociation_enthalpy_kcal_per_mol": 88.3}
{"bond": "O-H", "radicals_formed": "CC(=O)CC([O])[Si](C)(C)C + hydrogen atom, [H]", "bond_dissociation_enthalpy_kcal_per_mol": 96.3}
{"bond": "C-H", "radicals_formed": "[CH2][Si](C)(C)C(O)CC(C)=O + hydrogen atom, [H]", "bond_dissociation_enthalpy_kcal_per_mol": 101.4}

C=CCOCC=C[Si](C)(C)C:

{"bond": "C-C", "radicals_formed": "vinyl radical, [CH]=C + [CH2]OCC=C[Si](C)(C)C", "bond_dissociation_enthalpy_kcal_per_mol": 96.8}
{"bond": "C-O", "radicals_formed": "allyl radical, [CH2]C=C + C[Si](C)(C)C=CC[O]", "bond_dissociation_enthalpy_kcal_per_mol": 70.5}
{"bond": "C-O", "radicals_formed": "C=CC[O] + [CH2]C=C[Si](C)(C)C", "bond_dissociation_enthalpy_kcal_per_mol": 70.4}
{"bond": "C-C", "radicals_formed": "[CH2]OCC=C + [CH]=C[Si](C)(C)C", "bond_dissociation_enthalpy_kcal_per_mol": 94.1}
{"bond": "C-Si", "radicals_formed": "[CH]=CCOCC=C + C[Si](C)C", "bond_dissociation_enthalpy_kcal_per_mol": 102.3}
{"bond": "C-Si", "radicals_formed": "C=CCOCC=C[Si](C)C + methyl radical, [CH3]", "bond_dissociation_enthalpy_kcal_per_mol": 91.2}
{"bond": "C-H", "radicals_formed": "[CH]=CCOCC=C[Si](C)(C)C + hydrogen atom, [H]", "bond_dissociation_enthalpy_kcal_per_mol": 111.1}
{"bond": "C-H", "radicals_formed": "C=[C]COCC=C[Si](C)(C)C + hydrogen atom, [H]", "bond_dissociation_enthalpy_kcal_per_mol": 109.2}
{"bond": "C-H", "radicals_formed": "C=C[CH]OCC=C[Si](C)(C)C + hydrogen atom, [H]", "bond_dissociation_enthalpy_kcal_per_mol": 80.3}
{"bond": "C-H", "radicals_formed": "C=CCO[CH]C=C[Si](C)(C)C + hydrogen atom, [H]", "bond_dissociation_enthalpy_kcal_per_mol": 79.5}
{"bond": "C-H", "radicals_formed": "C=CCOC[C]=C[Si](C)(C)C + hydrogen atom, [H]", "bond_dissociation_enthalpy_kcal_per_mol": 105.3}
{"bond": "C-H", "radicals_formed": "C=CCOCC=[C][Si](C)(C)C + hydrogen atom, [H]", "bond_dissociation_enthalpy_kcal_per_mol": 102.0}
{"bond": "C-H", "radicals_formed": "[CH2][Si](C)(C)C=CCOCC=C + hydrogen atom, [H]", "bond_dissociation_enthalpy_kcal_per_mol": 101.4}